## Conformers, calculated (isolated molecules, atoms numbered as in the SMILES, hydrogens last, machine-learned potential, ±0.004 eV)

### C=C(C)/C=C\[C@@H](C=O)OC(F)(F)F

conformer: shape | energy above the lowest (eV)
1: C1-C2-C4-C5 -47°; C4-C5-C6-C7 107°; C5-C6-C7-O8 -86°; C5-C6-O9-C10 157°; C6-O9-C10-F11 175° | 0.000
2: C1-C2-C4-C5 -49°; C4-C5-C6-C7 107°; C5-C6-C7-O8 -55°; C5-C6-O9-C10 120°; C6-O9-C10-F11 -59° | 0.017
3: C1-C2-C4-C5 -177°; C4-C5-C6-C7 95°; C5-C6-C7-O8 -91°; C5-C6-O9-C10 158°; C6-O9-C10-F11 56° | 0.032
4: C1-C2-C4-C5 57°; C4-C5-C6-C7 118°; C5-C6-C7-O8 -86°; C5-C6-O9-C10 157°; C6-O9-C10-F11 175° | 0.074

### CSc1cc(N(C)C)ccc1NC(C)=O

1: C1-S2-C3-C4 -99°; C4-C5-N6-C7 -163°; C10-C11-N12-C13 9°; C11-N12-C13-C14 -179° | 0.000
2: C1-S2-C3-C4 101°; C4-C5-N6-C7 46°; C10-C11-N12-C13 -7°; C11-N12-C13-C14 176° | 0.013
3: C1-S2-C3-C4 -113°; C4-C5-N6-C7 -164°; C10-C11-N12-C13 58°; C11-N12-C13-C14 -10° | 0.122
4: C1-S2-C3-C4 77°; C4-C5-N6-C7 17°; C10-C11-N12-C13 -111°; C11-N12-C13-C14 -167° | 0.152

### CC(=O)NCSCS

1: C1-C2-N4-C5 -174°; C2-N4-C5-S6 102°; N4-C5-S6-C7 -69°; C5-S6-C7-S8 -65°; S6-C7-S8-H17 86° | 0.000
2: C1-C2-N4-C5 178°; C2-N4-C5-S6 -97°; N4-C5-S6-C7 76°; C5-S6-C7-S8 67°; S6-C7-S8-H17 68° | 0.067
3: C1-C2-N4-C5 174°; C2-N4-C5-S6 -94°; N4-C5-S6-C7 -84°; C5-S6-C7-S8 65°; S6-C7-S8-H17 56° | 0.084
4: C1-C2-N4-C5 176°; C2-N4-C5-S6 -107°; N4-C5-S6-C7 85°; C5-S6-C7-S8 -74°; S6-C7-S8-H17 85° | 0.087
5: C1-C2-N4-C5 12°; C2-N4-C5-S6 74°; N4-C5-S6-C7 52°; C5-S6-C7-S8 55°; S6-C7-S8-H17 54° | 0.161

### CC#CC/C(O)=C\P(C)C

1: C3-C4-C5-O6 41°; C4-C5-O6-H16 -19°; C5-C7-P8-C9 133° | 0.000
2: C3-C4-C5-O6 69°; C4-C5-O6-H16 -178°; C5-C7-P8-C9 -136° | 0.045
3: C3-C4-C5-O6 69°; C4-C5-O6-H16 -178°; C5-C7-P8-C9 -136° | 0.045
4: C3-C4-C5-O6 -74°; C4-C5-O6-H16 177°; C5-C7-P8-C9 -117° | 0.046

### CC(=O)/C=N/C[S@@](C)=O

1: C1-C2-C4-N5 -10°; C4-N5-C6-S7 -85°; N5-C6-S7-C8 -59° | 0.000
2: C1-C2-C4-N5 5°; C4-N5-C6-S7 93°; N5-C6-S7-C8 -178° | 0.064
3: C1-C2-C4-N5 -1°; C4-N5-C6-S7 105°; N5-C6-S7-C8 64° | 0.075
4: C1-C2-C4-N5 0°; C4-N5-C6-S7 -128°; N5-C6-S7-C8 64° | 0.092

### C=C(C=O)/C=C/c1ccc(Cl)cc1

1: C1-C2-C3-O4 180°; C1-C2-C5-C6 180°; C5-C6-C7-C8 7° | 0.000
2: C1-C2-C3-O4 175°; C1-C2-C5-C6 22°; C5-C6-C7-C8 6° | 0.034